Conformers (computed, isolated molecules, atoms numbered as in the SMILES, hydrogens last, ±0.004 eV)

N#C[C@@H](N)CC(F)(F)F:

conformer,shape,relative energy (eV)
1,C2-C3-N4-H11 -61°; C2-C3-C5-C6 68°; C3-C5-C6-F7 175°,0.000
2,C2-C3-N4-H11 -174°; C2-C3-C5-C6 164°; C3-C5-C6-F7 -60°,0.006
3,C2-C3-N4-H11 -58°; C2-C3-C5-C6 -59°; C3-C5-C6-F7 -174°,0.022
4,C2-C3-N4-H11 -167°; C2-C3-C5-C6 73°; C3-C5-C6-F7 178°,0.061
5,C2-C3-N4-H11 62°; C2-C3-C5-C6 70°; C3-C5-C6-F7 -65°,0.090

CC(=O)O[C@@H]1C[C@@H]1C(C)C:

conformer,shape,relative energy (eV)
1,C1-C2-O4-C5 -178°; C2-O4-C5-C6 169°; C6-C7-C8-C9 -157°,0.000
2,C1-C2-O4-C5 179°; C2-O4-C5-C6 -93°; C6-C7-C8-C9 84°,0.019
3,C1-C2-O4-C5 -177°; C2-O4-C5-C6 158°; C6-C7-C8-C9 116°,0.107
4,C1-C2-O4-C5 -178°; C2-O4-C5-C6 174°; C6-C7-C8-C9 -145°,0.126
5,C1-C2-O4-C5 179°; C2-O4-C5-C6 -93°; C6-C7-C8-C9 -142°,0.130

CC(=O)O[C@@H]1C[C@H]1C(C)C:

conformer,shape,relative energy (eV)
1,C1-C2-O4-C5 -178°; C2-O4-C5-C6 161°; C6-C7-C8-C9 -81°,0.000
2,C1-C2-O4-C5 178°; C2-O4-C5-C6 -94°; C6-C7-C8-C9 -82°,0.033
3,C1-C2-O4-C5 -178°; C2-O4-C5-C6 160°; C6-C7-C8-C9 37°,0.061
4,C1-C2-O4-C5 -178°; C2-O4-C5-C6 159°; C6-C7-C8-C9 47°,0.075
5,C1-C2-O4-C5 179°; C2-O4-C5-C6 -94°; C6-C7-C8-C9 43°,0.093

C=C(/C=C/[N+](=O)[O-])OC(F)(F)F:

conformer,shape,relative energy (eV)
1,C1-C2-C3-C4 -180°; C3-C4-N5-O6 0°; C1-C2-O8-C9 -1°; C2-O8-C9-F10 61°,0.000
2,C1-C2-C3-C4 31°; C3-C4-N5-O6 -1°; C1-C2-O8-C9 1°; C2-O8-C9-F10 60°,0.149
3,C1-C2-C3-C4 -36°; C3-C4-N5-O6 179°; C1-C2-O8-C9 113°; C2-O8-C9-F10 -178°,0.171
4,C1-C2-C3-C4 33°; C3-C4-N5-O6 -179°; C1-C2-O8-C9 -107°; C2-O8-C9-F10 61°,0.171

C=C(/C=C\[N+](=O)[O-])OC(F)(F)F:

conformer,shape,relative energy (eV)
1,C1-C2-C3-C4 -171°; C3-C4-N5-O6 -111°; C1-C2-O8-C9 9°; C2-O8-C9-F10 57°,0.000
2,C1-C2-C3-C4 -44°; C3-C4-N5-O6 -60°; C1-C2-O8-C9 -5°; C2-O8-C9-F10 -178°,0.036
3,C1-C2-C3-C4 41°; C3-C4-N5-O6 45°; C1-C2-O8-C9 -109°; C2-O8-C9-F10 59°,0.043

C1CC[C@@]23CNCS[C@@H]2OC[C@@H]3C1:

conformer,shape,relative energy (eV)
1,C5 on C4 axial; C9 on C4 equatorial; C11 on C12 equatorial; C3 on C4 axial; C12 on C4 equatorial; O10 on C9 axial,0.000
2,differs in other angles,0.140
3,differs in other angles,0.197
4,differs in other angles,0.292